# Effects of one substituent, calculated (gas phase, 298.15 K, from a machine-learned potential, ±0.5 kcal/mol)

## Bond dissociation enthalpy

substituent,molecule,product,bond dissociation enthalpy (kcal/mol)
isopropyl,CC(=O)CS(=O)(=O)NCC(C)C,CC(=O)CS(=O)(=O)[N]CC(C)C + [H],102.4
methyl,CCNS(=O)(=O)CC(C)=O,CC[N]S(=O)(=O)CC(C)=O + [H],102.9
benzyl,CC(=O)CS(=O)(=O)NCCc1ccccc1,CC(=O)CS(=O)(=O)[N]CCc1ccccc1 + [H],103.6
amino,CC(=O)CS(=O)(=O)NCN,CC(=O)CS(=O)(=O)[N]CN + [H],104.2
methoxy,COCNS(=O)(=O)CC(C)=O,COC[N]S(=O)(=O)CC(C)=O + [H],105.3
hydroxymethyl,CC(=O)CS(=O)(=O)NCCO,CC(=O)CS(=O)(=O)[N]CCO + [H],105.6
methoxycarbonyl,COC(=O)CNS(=O)(=O)CC(C)=O,COC(=O)C[N]S(=O)(=O)CC(C)=O + [H],106.8
carboxy,CC(=O)CS(=O)(=O)NCC(=O)O,CC(=O)CS(=O)(=O)[N]CC(=O)O + [H],107.4
chloro,CC(=O)CS(=O)(=O)NCCl,CC(=O)CS(=O)(=O)[N]CCl + [H],107.7
acetoxy,CC(=O)CS(=O)(=O)NCOC(C)=O,CC(=O)CS(=O)(=O)[N]COC(C)=O + [H],107.9
fluoro,CC(=O)CS(=O)(=O)NCF,CC(=O)CS(=O)(=O)[N]CF + [H],108.0
nitro,CC(=O)CS(=O)(=O)NC[N+](=O)[O-],CC(=O)CS(=O)(=O)[N]C[N+](=O)[O-] + [H],110.3

substituent,molecule,product,bond dissociation enthalpy (kcal/mol)
formyl,COC(=O)C(C)CCC=O,[CH2]C(CCC=O)C(=O)OC + [H],101.6
acetyl,COC(=O)C(C)CCC(C)=O,[CH2]C(CCC(C)=O)C(=O)OC + [H],101.7
hydroxy,COC(=O)C(C)CCO,[CH2]C(CCO)C(=O)OC + [H],102.0
cyclopropyl,COC(=O)C(C)CCC1CC1,[CH2]C(CCC1CC1)C(=O)OC + [H],102.1
ethynyl,C#CCCC(C)C(=O)OC,C#CCCC([CH2])C(=O)OC + [H],102.2
chloro,COC(=O)C(C)CCCl,[CH2]C(CCCl)C(=O)OC + [H],102.2
methylsulfonyl,COC(=O)C(C)CCS(C)(=O)=O,[CH2]C(CCS(C)(=O)=O)C(=O)OC + [H],102.2
mercapto,COC(=O)C(C)CCS,[CH2]C(CCS)C(=O)OC + [H],102.3
benzyl,COC(=O)C(C)CCCc1ccccc1,[CH2]C(CCCc1ccccc1)C(=O)OC + [H],102.3
dimethylamino,COC(=O)C(C)CCN(C)C,[CH2]C(CCN(C)C)C(=O)OC + [H],102.4
nitro,COC(=O)C(C)CC[N+](=O)[O-],[CH2]C(CC[N+](=O)[O-])C(=O)OC + [H],102.4
methoxy,COCCC(C)C(=O)OC,[CH2]C(CCOC)C(=O)OC + [H],102.8

## Deprotonation enthalpy

substituent,molecule,product,deprotonation enthalpy (kcal/mol)
carboxy,CC(=O)Oc1cccc(NCC(=O)O)c1,CC(=O)Oc1cccc([N-]CC(=O)O)c1,339.1
nitro,CC(=O)Oc1cccc(NC[N+](=O)[O-])c1,CC(=O)Oc1cccc([N-]C[N+](=O)[O-])c1,346.0
hydroxymethyl,CC(=O)Oc1cccc(NCCO)c1,CC(=O)Oc1cccc([N-]CCO)c1,349.1
formyl,CC(=O)Oc1cccc(NCC=O)c1,CC(=O)Oc1cccc([N-]CC=O)c1,352.2
acetoxy,CC(=O)OCNc1cccc(OC(C)=O)c1,CC(=O)OC[N-]c1cccc(OC(C)=O)c1,352.5
ethynyl,C#CCNc1cccc(OC(C)=O)c1,C#CC[N-]c1cccc(OC(C)=O)c1,352.7
hydroxy,CC(=O)Oc1cccc(NCO)c1,CC(=O)Oc1cccc([N-]CO)c1,352.9
mercapto,CC(=O)Oc1cccc(NCS)c1,CC(=O)Oc1cccc([N-]CS)c1,354.0
acetyl,CC(=O)CNc1cccc(OC(C)=O)c1,CC(=O)C[N-]c1cccc(OC(C)=O)c1,354.4
ethyl,CCCNc1cccc(OC(C)=O)c1,CCC[N-]c1cccc(OC(C)=O)c1,356.1
methyl,CCNc1cccc(OC(C)=O)c1,CC[N-]c1cccc(OC(C)=O)c1,356.8
amino,CC(=O)Oc1cccc(NCN)c1,CC(=O)Oc1cccc([N-]CN)c1,358.4